Computed conformers (gas phase, atoms numbered as in the SMILES, hydrogens last, from a machine-learned potential, ±0.1 kcal/mol)

**CP(C)[C@@H]1C[C@](NOCCC[C@@H]2CS2)(C(=O)O)[C@@H](Cl)CS1**

| conformer | shape | energy above the lowest (kcal/mol) |
| --- | --- | --- |
| 1 | C1-P2-C4-C5 177°; C5-C6-N7-O8 -65°; C6-N7-O8-C9 127°; N7-O8-C9-C10 174°; O8-C9-C10-C11 174°; P2 on C4 equatorial; N7 on C6 axial; C15 on C6 equatorial; Cl19 on C18 equatorial | 0.00 |
| 2 | C1-P2-C4-C5 -167°; C5-C6-N7-O8 -173°; C6-N7-O8-C9 -135°; N7-O8-C9-C10 141°; O8-C9-C10-C11 63°; P2 on C4 axial; N7 on C6 equatorial; C15 on C6 axial; Cl19 on C18 axial | 1.01 |
| 3 | C1-P2-C4-C5 -72°; C5-C6-N7-O8 78°; C6-N7-O8-C9 -144°; N7-O8-C9-C10 -68°; O8-C9-C10-C11 -56°; P2 on C4 equatorial; N7 on C6 axial; C15 on C6 equatorial; Cl19 on C18 equatorial | 1.03 |
| 4 | C1-P2-C4-C5 -164°; C5-C6-N7-O8 -169°; C6-N7-O8-C9 -162°; N7-O8-C9-C10 74°; O8-C9-C10-C11 64°; P2 on C4 axial; N7 on C6 equatorial; C15 on C6 axial; Cl19 on C18 axial | 1.18 |
| 5 | C1-P2-C4-C5 39°; C5-C6-N7-O8 -53°; C6-N7-O8-C9 151°; N7-O8-C9-C10 69°; O8-C9-C10-C11 -90°; P2 on C4 equatorial; N7 on C6 axial; C15 on C6 equatorial; Cl19 on C18 equatorial | 1.35 |

**CP(C)[C@@H]1C[C@@H](NS(=O)(=O)[C@@]2(F)CO[C@](C)(S)S2)S[C@H]1OCN**

| conformer | shape | energy above the lowest (kcal/mol) |
| --- | --- | --- |
| 1 | C1-P2-C4-C5 -170°; C5-C6-N7-S8 -88°; C6-N7-S8-O9 149°; N7-S8-C11-F12 -173°; O14-C15-S17-H40 68° | 0.00 |
| 2 | C1-P2-C4-C5 -178°; C5-C6-N7-S8 -143°; C6-N7-S8-O9 43°; N7-S8-C11-F12 70°; O14-C15-S17-H40 68°; hydrogen bond N7-H···O21 2.11 Å | 0.37 |
| 3 | C1-P2-C4-C5 -67°; C5-C6-N7-S8 -79°; C6-N7-S8-O9 -135°; N7-S8-C11-F12 -58°; O14-C15-S17-H40 88° | 1.66 |
| 4 | C1-P2-C4-C5 64°; C5-C6-N7-S8 -121°; C6-N7-S8-O9 -17°; N7-S8-C11-F12 -57°; O14-C15-S17-H40 88° | 3.28 |
| 5 | C1-P2-C4-C5 -164°; C5-C6-N7-S8 -91°; C6-N7-S8-O9 33°; N7-S8-C11-F12 64°; O14-C15-S17-H40 -58° | 3.32 |